# Bond dissociation enthalpies, computed (isolated molecules, 298.15 K, from a machine-learned potential, ±0.5 kcal/mol)

## Nc1ccc(O)nn1

bond: radicals formed, bond dissociation enthalpy (kcal/mol)
C-N: [NH2] + Oc1cc[c]nn1, 105.3
C-O: Nc1cc[c]nn1 + [OH], 114.6
N-H: [NH]c1ccc(O)nn1 + [H], 93.4
C-H: Nc1[c]cc(O)nn1 + [H], 111.4
C-H: Nc1c[c]c(O)nn1 + [H], 113.0
O-H: Nc1ccc([O])nn1 + [H], 91.4

## CC(C=[N+]=[N-])CCl

C-C: [CH3] + [N-]=[N+]=C[CH]CCl, 65.4
C-C: C[CH]CCl + [CH]=[N+]=[N-], 83.5
C-C: C[CH]C=[N+]=[N-] + [CH2]Cl, 61.9
C-Cl: [CH2]C(C)C=[N+]=[N-] + [Cl], 85.7
C-H: [CH2]C(C=[N+]=[N-])CCl + [H], 102.4
C-H: C[C](C=[N+]=[N-])CCl + [H], 73.3
C-H: CC([C]=[N+]=[N-])CCl + [H], 96.7
C-H: CC([CH]Cl)C=[N+]=[N-] + [H], 98.1

## NCCCCCC(N)=O

C-N: [NH2] + [CH2]CCCCC(N)=O, 86.6
C-C: [CH2]N + [CH2]CCCC(N)=O, 83.1
C-C: [CH2]CN + [CH2]CCC(N)=O, 90.6
C-C: [CH2]CCN + [CH2]CC(N)=O, 90.4
C-C: [CH2]CCCN + [CH2]C(N)=O, 87.6
C-C: [CH2]CCCCN + N[C]=O, 88.8
C-N: NCCCCC[C]=O + [NH2], 99.7
N-H: [NH]CCCCCC(N)=O + [H], 100.5
C-H: N[CH]CCCCC(N)=O + [H], 92.2
C-H: NC[CH]CCCC(N)=O + [H], 96.8
C-H: NCC[CH]CCC(N)=O + [H], 96.6
C-H: NCCC[CH]CC(N)=O + [H], 98.8
C-H: NCCCC[CH]C(N)=O + [H], 95.5
N-H: [NH]C(=O)CCCCCN + [H], 113.2

## CC(=O)OC(N)(O)CS(C)(=O)=O

C-C: [CH3] + CS(=O)(=O)CC(N)(O)O[C]=O, 94.4
C-O: C[C]=O + CS(=O)(=O)CC(N)([O])O, 99.0
C-O: CC([O])=O + CS(=O)(=O)C[C](N)O, 89.4
C-N: CC(=O)O[C](O)CS(C)(=O)=O + [NH2], 91.9
C-O: CC(=O)O[C](N)CS(C)(=O)=O + [OH], 99.3
C-C: CC(=O)O[C](N)O + [CH2]S(C)(=O)=O, 91.5
C-S: [CH2]C(N)(O)OC(C)=O + C[S](=O)=O, 74.2
C-S: CC(=O)OC(N)(O)C[S](=O)=O + [CH3], 72.5
C-H: [CH2]C(=O)OC(N)(O)CS(C)(=O)=O + [H], 99.4
N-H: CC(=O)OC([NH])(O)CS(C)(=O)=O + [H], 106.1
O-H: CC(=O)OC(N)([O])CS(C)(=O)=O + [H], 107.7
C-H: CC(=O)OC(N)(O)[CH]S(C)(=O)=O + [H], 103.2
C-H: [CH2]S(=O)(=O)CC(N)(O)OC(C)=O + [H], 105.1

## CSCC(=O)ON=CC(C)=O

C-S: [CH3] + CC(=O)C=NOC(=O)C[S], 75.7
C-S: C[S] + [CH2]C(=O)ON=CC(C)=O, 68.1
C-C: [CH2]SC + CC(=O)C=NO[C]=O, 83.8
C-O: CSC[C]=O + CC(=O)C=N[O], 70.4
N-O: CSCC([O])=O + CC(=O)C=[N], 48.0
C-C: [CH]=NOC(=O)CSC + C[C]=O, 89.3
C-C: CSCC(=O)ON=C[C]=O + [CH3], 89.1
C-H: [CH2]SCC(=O)ON=CC(C)=O + [H], 95.0
C-H: CS[CH]C(=O)ON=CC(C)=O + [H], 85.4
C-H: CSCC(=O)ON=[C]C(C)=O + [H], 105.4
C-H: [CH2]C(=O)C=NOC(=O)CSC + [H], 95.9